Geometry (calculated, gas phase, Å, at the energy minimum)

42
C17H20N4O
H 0.24 -3.64 1.30
H -1.51 -0.51 3.36
N 0.41 1.52 0.61
H -0.34 -4.67 -0.01
H -2.54 1.49 -1.77
H 1.78 -3.02 4.50
C 0.25 -0.32 2.19
H 1.40 1.38 0.68
C 2.10 -1.75 2.80
N -1.25 -2.22 -0.53
N 1.01 -2.07 -1.23
H -0.54 -2.23 4.88
C 1.35 -2.27 3.85
C 0.26 3.41 -2.27
C -0.50 -0.86 3.23
C 0.24 1.91 -1.92
C 0.35 -3.87 0.24
H 2.13 -0.43 1.13
C -1.49 -1.10 -1.20
H -0.73 3.77 -2.54
C 0.02 -2.65 -0.56
H -2.69 0.54 -3.24
H -0.23 0.73 -3.63
H 1.64 3.66 -0.60
H -2.50 -0.72 -1.17
C 0.05 -1.82 4.06
H 0.98 3.74 -3.02
C 0.56 3.69 -0.78
C -0.47 -0.44 -1.90
C -0.64 0.88 -2.62
H -2.17 2.21 -3.33
C 1.55 -0.78 1.97
H -1.15 2.44 -0.32
N 0.76 -0.95 -1.91
C -2.09 1.30 -2.74
C -0.08 2.33 -0.47
H 1.37 -4.18 0.04
O -1.63 0.77 1.23
C -0.41 0.70 1.31
H 0.14 4.58 -0.32
H 3.10 -2.11 2.61
H 1.27 1.54 -1.93

Structure: Cc1ncc([C@@H](C)[C@H]2CC[C@@H]2NC(=O)c2ccccc2)nn1

22
C8H10N2O2
H 1.66 0.68 -0.84
N -0.71 -2.26 3.28
H 0.19 -2.51 0.28
C -0.05 0.75 1.41
H -0.04 0.67 2.49
H -0.98 2.62 1.46
C 0.56 -0.40 0.65
C 0.79 0.03 -0.80
H -1.63 2.43 -0.92
H -1.27 -1.52 0.27
H 1.53 -0.63 1.09
O 0.38 -1.69 -2.34
C -0.58 1.83 0.83
C -0.31 -1.67 0.76
H -1.29 0.07 -1.32
H 0.08 2.77 -0.96
C -0.65 2.02 -0.66
H -0.25 0.90 -2.47
C -0.42 0.72 -1.41
N 1.20 -1.18 -1.59
O 2.32 -1.61 -1.37
C -0.54 -2.01 2.16

Structure: N#CC[C@@H]1C=CCC[C@@H]1[N+](=O)[O-]

22
C8H10N2O2
H 0.82 2.12 0.16
H -1.44 0.09 -0.10
O -1.94 0.92 -2.23
H 1.40 -0.01 -1.14
C 0.14 -1.70 -1.35
C -0.11 1.69 0.52
H 0.56 1.86 2.55
C 0.06 1.12 1.92
N -1.77 -2.97 -0.07
H 1.70 -1.75 0.86
N -0.83 1.12 -1.78
H -0.91 0.93 2.38
H -0.23 -1.42 -2.34
C 0.60 -0.47 -0.56
H -0.87 2.47 0.51
H 0.98 -2.38 -1.49
C -0.93 -2.43 -0.65
C 0.86 -0.15 1.91
H 1.25 -0.51 2.86
C 1.11 -0.85 0.80
C -0.52 0.56 -0.42
O 0.07 1.73 -2.35

Structure: N#CC[C@@H]1C=CCC[C@H]1[N+](=O)[O-]

26
C8H15NO2
H 1.33 1.72 -2.72
O -3.31 0.59 -0.21
C 0.94 1.50 -1.73
H 2.01 -0.35 -1.56
C -0.09 -0.42 0.30
C 1.30 0.20 0.39
H -0.74 0.17 2.25
H -1.16 1.45 0.11
H 1.11 -1.45 2.69
H -0.41 -0.04 -2.44
H -0.02 -1.34 -0.29
H 1.97 -0.49 0.90
N -2.36 -0.05 -0.63
C -0.99 0.54 -0.47
H -1.14 1.57 -2.36
H -0.39 -2.07 3.36
C -0.45 0.88 -1.85
H 1.25 1.10 1.01
C -0.68 -0.75 1.67
O -2.44 -1.14 -1.17
H -1.70 -1.11 1.54
H 2.86 1.02 -0.86
C 0.12 -1.80 2.43
C 1.87 0.56 -0.98
H 0.22 -2.71 1.84
H 0.87 2.45 -1.20

Structure: CC[C@@H]1CCCC[C@H]1[N+](=O)[O-]

17
C6H5N3O3
C 1.10 -0.83 -1.50
C -0.78 -1.48 -0.16
C -0.69 -0.25 0.49
H -1.55 -2.17 0.15
N 2.09 1.40 -1.10
O -2.53 -0.70 1.91
N -1.47 1.30 2.13
C 1.08 0.36 -0.78
H 1.83 -0.98 -2.27
H -2.08 1.60 2.87
O 2.87 1.14 -2.00
C -1.66 0.09 1.58
H -0.73 1.89 1.80
O 2.07 2.43 -0.45
C 0.13 -1.77 -1.16
N 0.23 0.67 0.18
H 0.09 -2.71 -1.69

Structure: NC(=O)c1cccc([N+](=O)[O-])n1

45
C15H23BrFNO3Si
Br 4.28 1.06 -1.93
O -0.17 -2.70 -0.37
F 0.23 2.75 -3.50
H 2.25 -1.52 0.86
C 2.91 1.87 0.87
H 0.69 -1.40 -1.14
H -3.18 -5.95 1.28
C 1.31 0.10 -0.12
C -1.55 3.47 -0.92
O 1.16 -0.57 -1.32
H -2.43 3.67 -1.53
C -2.65 -5.14 1.80
H -1.43 1.62 -3.63
O -1.15 -3.32 1.54
H 2.62 2.89 -1.68
H 1.87 3.63 1.40
H -3.11 0.63 -1.46
H -2.42 -3.92 0.02
H -1.06 -5.00 0.33
H -3.39 -4.49 2.26
Si -0.92 1.75 -1.23
H -0.56 -0.70 1.81
H -2.49 0.49 0.18
C 2.73 3.00 1.56
H 0.07 0.73 -3.32
C 0.02 1.74 1.31
C -1.82 -4.37 0.80
H -1.82 3.61 0.13
H -2.03 -5.57 2.57
H -1.84 -0.54 -1.10
C 0.23 -1.44 1.66
C 0.49 1.41 -0.00
C 1.49 -0.77 1.10
C -0.49 1.63 -3.07
C -0.36 -2.54 0.82
H -0.79 4.21 -1.18
H 3.79 1.27 1.05
C 2.02 1.41 -0.23
C -2.21 0.46 -0.87
H 0.44 -1.85 2.64
C 2.51 1.81 -1.59
H 1.89 1.42 -2.39
H 3.44 3.31 2.31
H 1.89 -0.15 1.91
N -0.46 1.99 2.34

Structure: C=C[C@@]1(CBr)[C@@](O)(CCC(=O)OCC)[C@]1(C#N)[Si](C)(C)CF